**Deprotonation enthalpies, computed (gas phase, 298.15 K, machine-learned potential, ±0.6 kcal/mol)**

NCc1cccc(S(=O)(=O)NCC2CC2)c1:

ion formed: atom | deprotonation enthalpy (kcal/mol)
NCc1cccc(S(=O)(=O)[N-]CC2CC2)c1: N | 341.4
[NH-]Cc1cccc(S(=O)(=O)NCC2CC2)c1: N | 375.2

Nc1ccc(-c2cc(=O)[nH]c(=O)[nH]2)cc1:

Nc1ccc(-c2cc(=O)[nH]c(=O)[n-]2)cc1: N | 334.6
[NH-]c1ccc(-c2cc(=O)[nH]c(=O)[nH]2)cc1: N | 342.6
Nc1ccc(-c2cc(=O)[n-]c(=O)[nH]2)cc1: N | 347.8

CC(C)c1cccc2cc([N+](=O)[O-])[nH]c12:

CC(C)c1cccc2cc([N+](=O)[O-])[n-]c12: N | 330.6